Conformers, calculated (isolated molecules, atoms numbered as in the SMILES, hydrogens last, machine-learned potential, ±0.4 kJ/mol)

OC[C@@]1(NNC#Cc2cnccn2)C[C@@H]2CCCO[C@@H]2C1:

conformer: shape | energy above the lowest (kJ/mol)
1: H22-O1-C2-C3 -40°; O1-C2-C3-N4 57°; C2-C3-N4-N5 77°; C3-N4-N5-C6 107°; C14 on C15 axial; C21 on C20 equatorial; hydrogen bond N4-H···O19 2.18 Å | 0.0
2: H22-O1-C2-C3 -40°; O1-C2-C3-N4 58°; C2-C3-N4-N5 75°; C3-N4-N5-C6 106°; C14 on C15 axial; C21 on C20 equatorial; hydrogen bond N4-H···O19 2.24 Å | 3.8
3: H22-O1-C2-C3 42°; O1-C2-C3-N4 -58°; C2-C3-N4-N5 171°; C3-N4-N5-C6 -161°; C14 on C15 axial; C21 on C20 equatorial; hydrogen bond N5-H···O19 2.06 Å | 15.6
4: H22-O1-C2-C3 52°; O1-C2-C3-N4 -72°; C2-C3-N4-N5 69°; C3-N4-N5-C6 -161°; C14 on C15 axial; C21 on C20 equatorial; hydrogen bond N4-H···O19 2.29 Å | 20.2
5: H22-O1-C2-C3 42°; O1-C2-C3-N4 -50°; C2-C3-N4-N5 -85°; C3-N4-N5-C6 81° | 23.8

OC[C@@]1(NNC#Cc2cnccn2)C[C@@H]2CCCO[C@H]2C1:

1: H22-O1-C2-C3 137°; O1-C2-C3-N4 -57°; C2-C3-N4-N5 -60°; C3-N4-N5-C6 86°; C14 on C15 equatorial; C21 on C20 equatorial; hydrogen bond O1-H···N13 2.05 Å | 0.0
2: H22-O1-C2-C3 42°; O1-C2-C3-N4 -58°; C2-C3-N4-N5 172°; C3-N4-N5-C6 79°; C14 on C15 equatorial; C21 on C20 equatorial | 16.0
3: H22-O1-C2-C3 -43°; O1-C2-C3-N4 60°; C2-C3-N4-N5 74°; C3-N4-N5-C6 96°; C14 on C15 equatorial; C21 on C20 equatorial | 17.6
4: H22-O1-C2-C3 41°; O1-C2-C3-N4 -58°; C2-C3-N4-N5 177°; C3-N4-N5-C6 90°; C14 on C15 equatorial; C21 on C20 equatorial | 18.2
5: H22-O1-C2-C3 -174°; O1-C2-C3-N4 65°; C2-C3-N4-N5 -179°; C3-N4-N5-C6 89°; C14 on C15 equatorial; C21 on C20 equatorial | 22.1

OC[C@@]1(NNC#Cc2cnccn2)C[C@H]2CCCO[C@@H]2C1:

1: H22-O1-C2-C3 170°; O1-C2-C3-N4 46°; C2-C3-N4-N5 46°; C3-N4-N5-C6 144°; C14 on C15 equatorial; C21 on C20 equatorial | 0.0
2: H22-O1-C2-C3 -75°; O1-C2-C3-N4 177°; C2-C3-N4-N5 54°; C3-N4-N5-C6 -94°; C14 on C15 equatorial; C21 on C20 equatorial | 5.6
3: H22-O1-C2-C3 59°; O1-C2-C3-N4 -79°; C2-C3-N4-N5 63°; C3-N4-N5-C6 -152°; C14 on C15 equatorial; C21 on C20 equatorial | 9.1
4: H22-O1-C2-C3 -78°; O1-C2-C3-N4 175°; C2-C3-N4-N5 66°; C3-N4-N5-C6 -144°; C14 on C15 equatorial; C21 on C20 equatorial | 15.0
5: H22-O1-C2-C3 36°; O1-C2-C3-N4 -78°; C2-C3-N4-N5 47°; C3-N4-N5-C6 138°; C14 on C15 equatorial; C21 on C20 equatorial | 15.1

OC[C@@]1(NO)CC[C@@H]2NCCC[C@@]2(CNc2ccon2)C1:

1: H22-O1-C2-C3 177°; O1-C2-C3-N4 -57°; C2-C3-N4-O5 72°; C3-N4-O5-H26 -49°; C12-C13-C14-N15 -169°; C2 on C3 equatorial; N4 on C3 axial; N9 on C8 equatorial; C12 on C13 equatorial; C14 on C13 axial; C7 on C8 equatorial; C14 on C13 axial; C21 on C13 equatorial; hydrogen bond O5-H···O1 1.90 Å; hydrogen bond N9-H···N20 2.19 Å | 0.0
2: H22-O1-C2-C3 -75°; O1-C2-C3-N4 -179°; C2-C3-N4-O5 57°; C3-N4-O5-H26 122°; C12-C13-C14-N15 74°; C2 on C3 equatorial; N4 on C3 axial; N9 on C8 equatorial; C12 on C13 equatorial; C14 on C13 axial; C7 on C8 equatorial; C14 on C13 axial; C21 on C13 equatorial | 0.3
3: H22-O1-C2-C3 -94°; O1-C2-C3-N4 49°; C2-C3-N4-O5 49°; C3-N4-O5-H26 125°; C12-C13-C14-N15 -178°; C2 on C3 equatorial; N4 on C3 axial; N9 on C8 equatorial; C12 on C13 equatorial; C14 on C13 axial; C7 on C8 equatorial; C14 on C13 axial; C21 on C13 equatorial | 1.3
4: H22-O1-C2-C3 76°; O1-C2-C3-N4 55°; C2-C3-N4-O5 56°; C3-N4-O5-H26 124°; C12-C13-C14-N15 41°; C2 on C3 equatorial; N4 on C3 axial; N9 on C8 equatorial; C12 on C13 equatorial; C14 on C13 axial; C7 on C8 equatorial; C14 on C13 axial; C21 on C13 equatorial | 2.8
5: H22-O1-C2-C3 53°; O1-C2-C3-N4 -75°; C2-C3-N4-O5 51°; C3-N4-O5-H26 125°; C12-C13-C14-N15 64°; C2 on C3 equatorial; N4 on C3 axial; N9 on C8 equatorial; C12 on C13 equatorial; C14 on C13 axial; C7 on C8 equatorial; C14 on C13 axial; C21 on C13 equatorial; hydrogen bond O1-H···O5 1.99 Å | 4.0

OC[C@@]1(NO)CC[C@H]2NCCC[C@]2(CNc2ccon2)C1:

1: H22-O1-C2-C3 139°; O1-C2-C3-N4 65°; C2-C3-N4-O5 56°; C3-N4-O5-H26 124°; C12-C13-C14-N15 129°; C2 on C3 axial; N4 on C3 equatorial; N9 on C8 equatorial; C12 on C13 equatorial; C14 on C13 axial; C7 on C8 equatorial; C14 on C13 axial; C21 on C13 equatorial; hydrogen bond O1-H···N20 2.18 Å; hydrogen bond N15-H···N9 2.27 Å | 0.0
2: H22-O1-C2-C3 33°; O1-C2-C3-N4 -48°; C2-C3-N4-O5 -75°; C3-N4-O5-H26 124°; C12-C13-C14-N15 67°; C2 on C3 axial; N4 on C3 equatorial; N9 on C8 equatorial; C12 on C13 equatorial; C14 on C13 axial; C7 on C8 equatorial; C14 on C13 axial; C21 on C13 equatorial; hydrogen bond N15-H···N9 2.03 Å | 9.1
3: H22-O1-C2-C3 44°; O1-C2-C3-N4 -58°; C2-C3-N4-O5 -178°; C3-N4-O5-H26 -123°; C12-C13-C14-N15 -65°; C2 on C3 axial; N4 on C3 equatorial; N9 on C8 equatorial; C12 on C13 equatorial; C14 on C13 axial; C7 on C8 equatorial; C14 on C13 axial; C21 on C13 equatorial | 12.6
4: H22-O1-C2-C3 -51°; O1-C2-C3-N4 69°; C2-C3-N4-O5 174°; C3-N4-O5-H26 124°; C12-C13-C14-N15 93°; C2 on C3 axial; N4 on C3 equatorial; N9 on C8 equatorial; C12 on C13 equatorial; C14 on C13 axial; C7 on C8 equatorial; C14 on C13 axial; C21 on C13 equatorial; hydrogen bond N15-H···N9 1.94 Å | 13.0
5: H22-O1-C2-C3 75°; O1-C2-C3-N4 -167°; C2-C3-N4-O5 -69°; C3-N4-O5-H26 128°; C12-C13-C14-N15 -82°; C2 on C3 axial; N4 on C3 equatorial; N9 on C8 equatorial; C12 on C13 equatorial; C14 on C13 axial; C7 on C8 equatorial; C14 on C13 axial; C21 on C13 equatorial; hydrogen bond N15-H···O1 2.26 Å | 25.5

OC[C@]1(O)CC[C@@H](C(F)(F)F)CC1:

1: H14-O1-C2-C3 -166°; O1-C2-C3-O4 57°; C2-C3-O4-H17 -47°; C6-C7-C8-F9 -178°; C2 on C3 equatorial; O4 on C3 axial; C8 on C7 equatorial; hydrogen bond O4-H···O1 2.21 Å | 0.0
2: H14-O1-C2-C3 80°; O1-C2-C3-O4 53°; C2-C3-O4-H17 -41°; C6-C7-C8-F9 -178°; C2 on C3 equatorial; O4 on C3 axial; C8 on C7 equatorial; hydrogen bond O4-H···O1 2.22 Å | 1.0
3: H14-O1-C2-C3 -175°; O1-C2-C3-O4 180°; C2-C3-O4-H17 71°; C6-C7-C8-F9 -178°; C2 on C3 equatorial; O4 on C3 axial; C8 on C7 equatorial | 8.3
4: H14-O1-C2-C3 -83°; O1-C2-C3-O4 180°; C2-C3-O4-H17 69°; C6-C7-C8-F9 -178°; C2 on C3 equatorial; O4 on C3 axial; C8 on C7 equatorial | 9.4
5: H14-O1-C2-C3 89°; O1-C2-C3-O4 -180°; C2-C3-O4-H17 -173°; C6-C7-C8-F9 62°; C2 on C3 equatorial; O4 on C3 axial; C8 on C7 equatorial | 12.7